**Bond lengths and angles, calculated (gas phase, atoms numbered as in the SMILES, hydrogens last)**

C=C[C@@H](C[C@H](C=C)C(F)F)B(O)O

bond: length (Å)
- C1=C2: 1.335
- C2-C3: 1.499
- C3-C4: 1.531
- C4-C5: 1.534
- C5-C6: 1.498
- C6=C7: 1.331
- C5-C8: 1.512
- C8-F9: 1.362
- C8-F10: 1.358
- C3-B11: 1.587
- B11-O12: 1.361
- B11-O13: 1.363

angle: value (degrees)
- C1-C2-C3: 125.2
- C2-C3-C4: 111.9
- C2-C3-B11: 111.1
- C4-C3-B11: 112.7
- C3-C4-C5: 112.7
- C4-C5-C6: 111.0
- C4-C5-C8: 109.8
- C6-C5-C8: 110.0
- C5-C6-C7: 124.3
- C5-C8-F9: 110.3
- C5-C8-F10: 110.6
- F9-C8-F10: 106.6
- C3-B11-O12: 119.1
- C3-B11-O13: 122.4

COCSCc1ccc(OC)cc1

bond: length (Å)
- C1-O2: 1.415
- O2-C3: 1.401
- C3-S4: 1.809
- S4-C5: 1.821
- C5-C6: 1.497
- C6:C7: 1.388
- C7:C8: 1.397
- C8:C9: 1.390
- C9-O10: 1.360
- O10-C11: 1.414
- C9:C12: 1.398
- C12:C13: 1.381
- C13:C6: 1.400

angle: value (degrees)
- C1-O2-C3: 112.9
- O2-C3-S4: 114.7
- C3-S4-C5: 98.3
- S4-C5-C6: 113.4
- C5-C6-C7: 120.8
- C5-C6-C13: 120.9
- C7-C6-C13: 118.3
- C6-C7-C8: 121.5
- C7-C8-C9: 119.4
- C8-C9-O10: 124.6
- C8-C9-C12: 119.8
- O10-C9-C12: 115.6
- C9-O10-C11: 116.9
- C9-C12-C13: 120.0

CS[C@@H]1CCCCC[C@H]1SCc1ccncn1

bond: length (Å)
- C1-S2: 1.799
- S2-C3: 1.819
- C3-C4: 1.529
- C4-C5: 1.528
- C5-C6: 1.525
- C6-C7: 1.523
- C7-C8: 1.530
- C8-C9: 1.533
- C9-S10: 1.828
- S10-C11: 1.813
- C11-C12: 1.496
- C12:C13: 1.394
- C13:C14: 1.382
- C14:N15: 1.339
- N15:C16: 1.329
- C16:N17: 1.336
- C9-C3: 1.540
- N17:C12: 1.336

angle: value (degrees)
- C1-S2-C3: 100.0
- S2-C3-C4: 111.8
- S2-C3-C9: 106.3
- C4-C3-C9: 115.8
- C3-C4-C5: 115.7
- C4-C5-C6: 113.0
- C5-C6-C7: 114.9
- C6-C7-C8: 116.0
- C7-C8-C9: 113.3
- C8-C9-S10: 111.7
- C8-C9-C3: 115.7
- S10-C9-C3: 106.7
- C9-S10-C11: 100.5
- S10-C11-C12: 112.0

C=C[C@@H](N/C=C\C1CCC1)C(F)(F)F

bond: length (Å)
- C1=C2: 1.330
- C2-C3: 1.502
- C3-N4: 1.452
- N4-C5: 1.397
- C5=C6: 1.338
- C6-C7: 1.493
- C7-C8: 1.546
- C8-C9: 1.542
- C9-C10: 1.543
- C3-C11: 1.519
- C11-F12: 1.330
- C11-F13: 1.343
- C11-F14: 1.335
- C10-C7: 1.558

angle: value (degrees)
- C1-C2-C3: 123.2
- C2-C3-N4: 113.4
- C2-C3-C11: 111.1
- N4-C3-C11: 107.9
- C3-N4-C5: 116.6
- N4-C5-C6: 125.0
- C5-C6-C7: 124.7
- C6-C7-C8: 117.8
- C6-C7-C10: 119.8
- C8-C7-C10: 87.7
- C7-C8-C9: 88.7
- C8-C9-C10: 88.3
- C9-C10-C7: 88.2
- C3-C11-F12: 112.2